# Enthalpies of isomers of C9H11NO3 (computed, gas phase, 298.15 K, from a machine-learned potential, ±0.01 eV)

isomer: enthalpy above the lowest of these (eV)
CC(=O)C[C@H]1C=C[C@@H]([N+](=O)[O-])C=C1: 0.000
CC(=O)C[C@H]1C=C[C@H]([N+](=O)[O-])C=C1: 0.033